Bond strengths (calculated, isolated molecules, 298.15 K, from a machine-learned potential, ±0.6 kcal/mol)

CC(=O)C1CCCc2ocnc21:

{"bond": "C-H", "radicals_formed": "CC(=O)C1CCCc2o[c]nc21 + hydrogen atom, [H]", "bond_dissociation_enthalpy_kcal_per_mol": 118.6}
{"bond": "C-H", "radicals_formed": "CC(=O)C1[CH]CCc2ocnc21 + hydrogen atom, [H]", "bond_dissociation_enthalpy_kcal_per_mol": 100.0}
{"bond": "C-H", "radicals_formed": "CC(=O)C1C[CH]Cc2ocnc21 + hydrogen atom, [H]", "bond_dissociation_enthalpy_kcal_per_mol": 99.6}
{"bond": "C-H", "radicals_formed": "[CH2]C(=O)C1CCCc2ocnc21 + hydrogen atom, [H]", "bond_dissociation_enthalpy_kcal_per_mol": 95.8}
{"bond": "C-C", "radicals_formed": "methyl radical, [CH3] + O=[C]C1CCCc2ocnc21", "bond_dissociation_enthalpy_kcal_per_mol": 86.2}
{"bond": "C-H", "radicals_formed": "CC(=O)C1CC[CH]c2ocnc21 + hydrogen atom, [H]", "bond_dissociation_enthalpy_kcal_per_mol": 85.8}
{"bond": "C-H", "radicals_formed": "CC(=O)[C]1CCCc2ocnc21 + hydrogen atom, [H]", "bond_dissociation_enthalpy_kcal_per_mol": 81.3}
{"bond": "C-C", "radicals_formed": "acetyl radical, C[C]=O + [CH]1CCCc2ocnc21", "bond_dissociation_enthalpy_kcal_per_mol": 72.7}

O=C1CC(CCl)C(=O)N1:

{"bond": "N-H", "radicals_formed": "O=C1CC(CCl)C(=O)[N]1 + hydrogen atom, [H]", "bond_dissociation_enthalpy_kcal_per_mol": 123.4}
{"bond": "C-H", "radicals_formed": "O=C1CC([CH]Cl)C(=O)N1 + hydrogen atom, [H]", "bond_dissociation_enthalpy_kcal_per_mol": 98.7}
{"bond": "C-H", "radicals_formed": "O=C1[CH]C(CCl)C(=O)N1 + hydrogen atom, [H]", "bond_dissociation_enthalpy_kcal_per_mol": 96.2}
{"bond": "C-H", "radicals_formed": "O=C1C[C](CCl)C(=O)N1 + hydrogen atom, [H]", "bond_dissociation_enthalpy_kcal_per_mol": 92.1}
{"bond": "C-Cl", "radicals_formed": "[CH2]C1CC(=O)NC1=O + chlorine atom, [Cl]", "bond_dissociation_enthalpy_kcal_per_mol": 84.9}
{"bond": "C-C", "radicals_formed": "O=C1[CH]CC(=O)N1 + [CH2]Cl", "bond_dissociation_enthalpy_kcal_per_mol": 82.8}

C=Cc1c[nH]c2cc(Cc3ccccc3)ccc12:

{"bond": "C-C", "radicals_formed": "vinyl radical, [CH]=C + [c]1c[nH]c2cc(Cc3ccccc3)ccc12", "bond_dissociation_enthalpy_kcal_per_mol": 123.6}
{"bond": "C-H", "radicals_formed": "C=Cc1[c][nH]c2cc(Cc3ccccc3)ccc12 + hydrogen atom, [H]", "bond_dissociation_enthalpy_kcal_per_mol": 119.3}
{"bond": "C-H", "radicals_formed": "C=Cc1c[nH]c2[c]c(Cc3ccccc3)ccc12 + hydrogen atom, [H]", "bond_dissociation_enthalpy_kcal_per_mol": 113.5}
{"bond": "C-H", "radicals_formed": "C=Cc1c[nH]c2cc(Cc3ccccc3)[c]cc12 + hydrogen atom, [H]", "bond_dissociation_enthalpy_kcal_per_mol": 112.9}
{"bond": "C-H", "radicals_formed": "C=Cc1c[nH]c2cc(Cc3cc[c]cc3)ccc12 + hydrogen atom, [H]", "bond_dissociation_enthalpy_kcal_per_mol": 112.8}
{"bond": "C-H", "radicals_formed": "C=Cc1c[nH]c2cc(Cc3[c]cccc3)ccc12 + hydrogen atom, [H]", "bond_dissociation_enthalpy_kcal_per_mol": 112.6}
{"bond": "C-H", "radicals_formed": "C=Cc1c[nH]c2cc(Cc3c[c]ccc3)ccc12 + hydrogen atom, [H]", "bond_dissociation_enthalpy_kcal_per_mol": 112.4}
{"bond": "C-H", "radicals_formed": "C=Cc1c[nH]c2cc(Cc3ccccc3)c[c]c12 + hydrogen atom, [H]", "bond_dissociation_enthalpy_kcal_per_mol": 111.5}
{"bond": "C-H", "radicals_formed": "[CH]=Cc1c[nH]c2cc(Cc3ccccc3)ccc12 + hydrogen atom, [H]", "bond_dissociation_enthalpy_kcal_per_mol": 110.4}
{"bond": "C-H", "radicals_formed": "C=[C]c1c[nH]c2cc(Cc3ccccc3)ccc12 + hydrogen atom, [H]", "bond_dissociation_enthalpy_kcal_per_mol": 103.3}
{"bond": "C-C", "radicals_formed": "C=Cc1c[nH]c2c[c]ccc12 + benzyl radical, [CH2]c1ccccc1", "bond_dissociation_enthalpy_kcal_per_mol": 91.0}
{"bond": "C-C", "radicals_formed": "[CH2]c1ccc2c(C=C)c[nH]c2c1 + phenyl radical, [c]1ccccc1", "bond_dissociation_enthalpy_kcal_per_mol": 90.0}
{"bond": "N-H", "radicals_formed": "C=CC1=C[N]c2cc(Cc3ccccc3)ccc21 + hydrogen atom, [H]", "bond_dissociation_enthalpy_kcal_per_mol": 85.7}
{"bond": "C-H", "radicals_formed": "C=Cc1c[nH]c2cc([CH]c3ccccc3)ccc12 + hydrogen atom, [H]", "bond_dissociation_enthalpy_kcal_per_mol": 82.2}

COc1ccc(C(CC(C)=O)=NO)cc1:

{"bond": "C-H", "radicals_formed": "COc1c[c]c(C(CC(C)=O)=NO)cc1 + hydrogen atom, [H]", "bond_dissociation_enthalpy_kcal_per_mol": 113.5}
{"bond": "C-C", "radicals_formed": "COc1cc[c]cc1 + CC(=O)C[C]=NO", "bond_dissociation_enthalpy_kcal_per_mol": 113.5}
{"bond": "C-H", "radicals_formed": "COc1[c]cc(C(CC(C)=O)=NO)cc1 + hydrogen atom, [H]", "bond_dissociation_enthalpy_kcal_per_mol": 112.8}
{"bond": "C-O", "radicals_formed": "methoxy radical, C[O] + CC(=O)CC(=NO)c1cc[c]cc1", "bond_dissociation_enthalpy_kcal_per_mol": 102.7}
{"bond": "C-H", "radicals_formed": "[CH2]Oc1ccc(C(CC(C)=O)=NO)cc1 + hydrogen atom, [H]", "bond_dissociation_enthalpy_kcal_per_mol": 97.9}
{"bond": "C-H", "radicals_formed": "[CH2]C(=O)CC(=NO)c1ccc(OC)cc1 + hydrogen atom, [H]", "bond_dissociation_enthalpy_kcal_per_mol": 95.9}
{"bond": "C-C", "radicals_formed": "COc1ccc([C]=NO)cc1 + [CH2]C(C)=O", "bond_dissociation_enthalpy_kcal_per_mol": 89.5}
{"bond": "C-H", "radicals_formed": "COc1ccc(C([CH]C(C)=O)=NO)cc1 + hydrogen atom, [H]", "bond_dissociation_enthalpy_kcal_per_mol": 89.0}
{"bond": "C-C", "radicals_formed": "COc1ccc(C(C[C]=O)=NO)cc1 + methyl radical, [CH3]", "bond_dissociation_enthalpy_kcal_per_mol": 86.0}
{"bond": "O-H", "radicals_formed": "COc1ccc(C(CC(C)=O)=N[O])cc1 + hydrogen atom, [H]", "bond_dissociation_enthalpy_kcal_per_mol": 84.3}
{"bond": "C-C", "radicals_formed": "[CH2]C(=NO)c1ccc(OC)cc1 + acetyl radical, C[C]=O", "bond_dissociation_enthalpy_kcal_per_mol": 72.2}
{"bond": "C-O", "radicals_formed": "methyl radical, [CH3] + CC(=O)CC(=NO)c1ccc([O])cc1", "bond_dissociation_enthalpy_kcal_per_mol": 63.8}
{"bond": "N-O", "radicals_formed": "COc1ccc(C(=[N])CC(C)=O)cc1 + hydroxyl radical, [OH]", "bond_dissociation_enthalpy_kcal_per_mol": 63.0}

C=C(C)C(C)(N)O:

{"bond": "C-H", "radicals_formed": "[CH]=C(C)C(C)(N)O + hydrogen atom, [H]", "bond_dissociation_enthalpy_kcal_per_mol": 111.7}
{"bond": "O-H", "radicals_formed": "C=C(C)C(C)(N)[O] + hydrogen atom, [H]", "bond_dissociation_enthalpy_kcal_per_mol": 104.8}
{"bond": "C-H", "radicals_formed": "[CH2]C(N)(O)C(=C)C + hydrogen atom, [H]", "bond_dissociation_enthalpy_kcal_per_mol": 102.6}
{"bond": "N-H", "radicals_formed": "C=C(C)C(C)([NH])O + hydrogen atom, [H]", "bond_dissociation_enthalpy_kcal_per_mol": 102.6}
{"bond": "C-C", "radicals_formed": "C=[C]C(C)(N)O + methyl radical, [CH3]", "bond_dissociation_enthalpy_kcal_per_mol": 100.4}
{"bond": "C-C", "radicals_formed": "C=[C]C + C[C](N)O", "bond_dissociation_enthalpy_kcal_per_mol": 93.0}
{"bond": "C-H", "radicals_formed": "[CH2]C(=C)C(C)(N)O + hydrogen atom, [H]", "bond_dissociation_enthalpy_kcal_per_mol": 88.1}
{"bond": "C-O", "radicals_formed": "C=C(C)[C](C)N + hydroxyl radical, [OH]", "bond_dissociation_enthalpy_kcal_per_mol": 81.2}
{"bond": "C-N", "radicals_formed": "C=C(C)[C](C)O + amino radical, [NH2]", "bond_dissociation_enthalpy_kcal_per_mol": 74.1}
{"bond": "C-C", "radicals_formed": "C=C(C)[C](N)O + methyl radical, [CH3]", "bond_dissociation_enthalpy_kcal_per_mol": 72.1}

CC(=N)OCCc1ccccc1:

{"bond": "C-H", "radicals_formed": "CC(=N)OCCc1cc[c]cc1 + hydrogen atom, [H]", "bond_dissociation_enthalpy_kcal_per_mol": 112.8}
{"bond": "C-H", "radicals_formed": "CC(=N)OCCc1[c]cccc1 + hydrogen atom, [H]", "bond_dissociation_enthalpy_kcal_per_mol": 112.5}
{"bond": "C-H", "radicals_formed": "CC(=N)OCCc1c[c]ccc1 + hydrogen atom, [H]", "bond_dissociation_enthalpy_kcal_per_mol": 112.5}
{"bond": "C-C", "radicals_formed": "[CH2]COC(C)=N + phenyl radical, [c]1ccccc1", "bond_dissociation_enthalpy_kcal_per_mol": 103.6}
{"bond": "C-H", "radicals_formed": "CC(=N)O[CH]Cc1ccccc1 + hydrogen atom, [H]", "bond_dissociation_enthalpy_kcal_per_mol": 98.5}
{"bond": "N-H", "radicals_formed": "CC(=[N])OCCc1ccccc1 + hydrogen atom, [H]", "bond_dissociation_enthalpy_kcal_per_mol": 98.3}
{"bond": "C-O", "radicals_formed": "C[C]=N + [O]CCc1ccccc1", "bond_dissociation_enthalpy_kcal_per_mol": 98.1}
{"bond": "C-H", "radicals_formed": "[CH2]C(=N)OCCc1ccccc1 + hydrogen atom, [H]", "bond_dissociation_enthalpy_kcal_per_mol": 96.5}
{"bond": "C-C", "radicals_formed": "methyl radical, [CH3] + N=[C]OCCc1ccccc1", "bond_dissociation_enthalpy_kcal_per_mol": 95.1}
{"bond": "C-H", "radicals_formed": "CC(=N)OC[CH]c1ccccc1 + hydrogen atom, [H]", "bond_dissociation_enthalpy_kcal_per_mol": 89.2}
{"bond": "C-O", "radicals_formed": "CC(=N)[O] + [CH2]Cc1ccccc1", "bond_dissociation_enthalpy_kcal_per_mol": 80.9}
{"bond": "C-C", "radicals_formed": "[CH2]OC(C)=N + benzyl radical, [CH2]c1ccccc1", "bond_dissociation_enthalpy_kcal_per_mol": 77.5}

OCc1ccc(Cc2ccccc2)cc1:

{"bond": "C-H", "radicals_formed": "OCc1ccc(Cc2cc[c]cc2)cc1 + hydrogen atom, [H]", "bond_dissociation_enthalpy_kcal_per_mol": 112.9}
{"bond": "C-H", "radicals_formed": "OCc1ccc(Cc2[c]cccc2)cc1 + hydrogen atom, [H]", "bond_dissociation_enthalpy_kcal_per_mol": 112.6}
{"bond": "C-H", "radicals_formed": "OCc1c[c]c(Cc2ccccc2)cc1 + hydrogen atom, [H]", "bond_dissociation_enthalpy_kcal_per_mol": 112.6}
{"bond": "C-H", "radicals_formed": "OCc1ccc(Cc2c[c]ccc2)cc1 + hydrogen atom, [H]", "bond_dissociation_enthalpy_kcal_per_mol": 112.5}
{"bond": "C-H", "radicals_formed": "OCc1[c]cc(Cc2ccccc2)cc1 + hydrogen atom, [H]", "bond_dissociation_enthalpy_kcal_per_mol": 112.5}
{"bond": "O-H", "radicals_formed": "[O]Cc1ccc(Cc2ccccc2)cc1 + hydrogen atom, [H]", "bond_dissociation_enthalpy_kcal_per_mol": 105.0}
{"bond": "C-C", "radicals_formed": "[CH2]O + [c]1ccc(Cc2ccccc2)cc1", "bond_dissociation_enthalpy_kcal_per_mol": 99.3}
{"bond": "C-C", "radicals_formed": "OCc1cc[c]cc1 + benzyl radical, [CH2]c1ccccc1", "bond_dissociation_enthalpy_kcal_per_mol": 90.8}
{"bond": "C-C", "radicals_formed": "[CH2]c1ccc(CO)cc1 + phenyl radical, [c]1ccccc1", "bond_dissociation_enthalpy_kcal_per_mol": 90.3}
{"bond": "C-H", "radicals_formed": "O[CH]c1ccc(Cc2ccccc2)cc1 + hydrogen atom, [H]", "bond_dissociation_enthalpy_kcal_per_mol": 83.3}
{"bond": "C-H", "radicals_formed": "OCc1ccc([CH]c2ccccc2)cc1 + hydrogen atom, [H]", "bond_dissociation_enthalpy_kcal_per_mol": 82.9}
{"bond": "C-O", "radicals_formed": "hydroxyl radical, [OH] + [CH2]c1ccc(Cc2ccccc2)cc1", "bond_dissociation_enthalpy_kcal_per_mol": 81.1}

2-(4-cyanophenyl)thiophene, N#Cc1ccc(-c2cccs2)cc1:

{"bond": "C-C", "radicals_formed": "[C]#N + [c]1ccc(-c2cccs2)cc1", "bond_dissociation_enthalpy_kcal_per_mol": 134.0}
{"bond": "C-C", "radicals_formed": "N#Cc1cc[c]cc1 + [c]1cccs1", "bond_dissociation_enthalpy_kcal_per_mol": 123.7}
{"bond": "C-H", "radicals_formed": "N#Cc1ccc(-c2cc[c]s2)cc1 + hydrogen atom, [H]", "bond_dissociation_enthalpy_kcal_per_mol": 117.7}
{"bond": "C-H", "radicals_formed": "N#Cc1ccc(-c2c[c]cs2)cc1 + hydrogen atom, [H]", "bond_dissociation_enthalpy_kcal_per_mol": 115.8}
{"bond": "C-H", "radicals_formed": "N#Cc1ccc(-c2[c]ccs2)cc1 + hydrogen atom, [H]", "bond_dissociation_enthalpy_kcal_per_mol": 114.9}
{"bond": "C-H", "radicals_formed": "N#Cc1[c]cc(-c2cccs2)cc1 + hydrogen atom, [H]", "bond_dissociation_enthalpy_kcal_per_mol": 114.5}
{"bond": "C-H", "radicals_formed": "N#Cc1c[c]c(-c2cccs2)cc1 + hydrogen atom, [H]", "bond_dissociation_enthalpy_kcal_per_mol": 112.9}